# Isomers of C13H17N3S, calculated (gas phase, 298.15 K, ±0.012 eV)

{"isomer": "C(=N/c1ccccc1)/[C@@]12CCN[C@H]1NCSC2", "relative_enthalpy_ev": 0.209}
{"isomer": "C(=N/c1ccccc1)/[C@@]12CCN[C@@H]1NCSC2", "relative_enthalpy_ev": 0.140}
{"isomer": "C(=N\\c1ccccc1)/[C@@]12CCN[C@H]1NCSC2", "relative_enthalpy_ev": 0.007}
{"isomer": "C(=N\\c1ccccc1)/[C@@]12CCN[C@@H]1NCSC2", "relative_enthalpy_ev": 0.000}